Conformers, computed (gas phase, atoms numbered as in the SMILES, hydrogens last, machine-learned potential, ±0.1 kcal/mol)

CS(=O)(=O)c1nc(/C=N/O)[nH]c1CN(CCO)[C@@]1(F)NNC[C@H]1Br

conformer,shape,ΔE (kcal/mol)
1,C1-S2-C5-N6 54°; N6-C7-C8-N9 -179°; C8-N9-O10-H29 -180°; N11-C12-C13-N14 33°; C12-C13-N14-C15 87°,0.00
2,C1-S2-C5-N6 36°; N6-C7-C8-N9 -179°; C8-N9-O10-H29 -180°; N11-C12-C13-N14 115°; C12-C13-N14-C15 162°; hydrogen bond O17-H···O3 1.85 Å,4.62
3,C1-S2-C5-N6 48°; N6-C7-C8-N9 -3°; C8-N9-O10-H29 -179°; N11-C12-C13-N14 55°; C12-C13-N14-C15 56°; hydrogen bond N20-H···O17 1.99 Å,8.38
4,C1-S2-C5-N6 34°; N6-C7-C8-N9 -178°; C8-N9-O10-H29 179°; N11-C12-C13-N14 114°; C12-C13-N14-C15 167°; hydrogen bond N20-H···O3 2.24 Å,9.52
5,C1-S2-C5-N6 75°; N6-C7-C8-N9 -179°; C8-N9-O10-H29 180°; N11-C12-C13-N14 39°; C12-C13-N14-C15 73°; hydrogen bond O17-H···O4 2.02 Å,9.52

CS(=O)(=O)c1nc(/C=N\O)[nH]c1CN(CCO)[C@@]1(F)NNC[C@@H]1Br

conformer,shape,ΔE (kcal/mol)
1,C1-S2-C5-N6 55°; N6-C7-C8-N9 -179°; C8-N9-O10-H29 179°; N11-C12-C13-N14 -96°; C12-C13-N14-C15 63°; hydrogen bond N11-H···O10 2.13 Å; hydrogen bond N11-H···O17 2.09 Å; hydrogen bond N20-H···O3 2.11 Å,0.00
2,C1-S2-C5-N6 -49°; N6-C7-C8-N9 180°; C8-N9-O10-H29 -180°; N11-C12-C13-N14 -79°; C12-C13-N14-C15 -88°; hydrogen bond N11-H···O10 2.07 Å; hydrogen bond N20-H···O17 2.23 Å,1.22
3,C1-S2-C5-N6 22°; N6-C7-C8-N9 179°; C8-N9-O10-H29 -179°; N11-C12-C13-N14 124°; C12-C13-N14-C15 -62°; hydrogen bond N11-H···O10 2.06 Å,3.71
4,C1-S2-C5-N6 54°; N6-C7-C8-N9 -179°; C8-N9-O10-H29 178°; N11-C12-C13-N14 0°; C12-C13-N14-C15 -77°; hydrogen bond N11-H···O10 2.11 Å; hydrogen bond N11-H···O17 2.11 Å,3.86
5,C1-S2-C5-N6 45°; N6-C7-C8-N9 -180°; C8-N9-O10-H29 -179°; N11-C12-C13-N14 69°; C12-C13-N14-C15 79°; hydrogen bond N11-H···O10 2.08 Å; hydrogen bond O17-H···O3 2.02 Å,5.87

CS(=O)(=O)c1nc(/C=N/O)co1

conformer,shape,ΔE (kcal/mol)
1,C1-S2-C5-N6 1°; N6-C7-C8-N9 -178°; C8-N9-O10-H17 -180°,0.00
2,C1-S2-C5-N6 -2°; N6-C7-C8-N9 -1°; C8-N9-O10-H17 179°,1.02

CS(=O)(=O)c1nc(/C=N\O)co1

conformer,shape,ΔE (kcal/mol)
1,C1-S2-C5-N6 0°; N6-C7-C8-N9 179°; C8-N9-O10-H17 -180°,0.00
2,C1-S2-C5-N6 180°; N6-C7-C8-N9 180°; C8-N9-O10-H17 180°,2.74
3,C1-S2-C5-N6 0°; N6-C7-C8-N9 0°; C8-N9-O10-H17 0°; hydrogen bond O10-H···N6 1.86 Å,5.15
4,C1-S2-C5-N6 0°; N6-C7-C8-N9 0°; C8-N9-O10-H17 180°,5.48

CS(=O)(=O)c1nc(CCc2conn2)cc2c1CC[C@@H]2CO

conformer,shape,ΔE (kcal/mol)
1,C1-S2-C5-N6 49°; N6-C7-C8-C9 44°; C7-C8-C9-C10 54°; C8-C9-C10-C11 -99°; C19-C20-C21-O22 173°,0.00
2,C1-S2-C5-N6 -50°; N6-C7-C8-C9 -41°; C7-C8-C9-C10 -56°; C8-C9-C10-C11 98°; C19-C20-C21-O22 -54°,0.97
3,C1-S2-C5-N6 52°; N6-C7-C8-C9 41°; C7-C8-C9-C10 55°; C8-C9-C10-C11 -99°; C19-C20-C21-O22 63°,1.03
4,C1-S2-C5-N6 48°; N6-C7-C8-C9 43°; C7-C8-C9-C10 55°; C8-C9-C10-C11 -99°; C19-C20-C21-O22 59°,1.83
5,C1-S2-C5-N6 25°; N6-C7-C8-C9 73°; C7-C8-C9-C10 179°; C8-C9-C10-C11 115°; C19-C20-C21-O22 174°,2.89

CS(=O)(=O)c1nc(Cc2ccno2)c(OC(=O)c2ccncc2)s1

conformer,shape,ΔE (kcal/mol)
1,C1-S2-C5-N6 -57°; N6-C7-C8-C9 147°; C7-C8-C9-C10 128°; C7-C14-O15-C16 -64°; C14-O15-C16-O17 -5°,0.00
2,C1-S2-C5-N6 59°; N6-C7-C8-C9 150°; C7-C8-C9-C10 126°; C7-C14-O15-C16 -67°; C14-O15-C16-O17 -4°,0.17
3,C1-S2-C5-N6 -59°; N6-C7-C8-C9 -130°; C7-C8-C9-C10 82°; C7-C14-O15-C16 68°; C14-O15-C16-O17 3°,0.74
4,C1-S2-C5-N6 61°; N6-C7-C8-C9 -108°; C7-C8-C9-C10 92°; C7-C14-O15-C16 -100°; C14-O15-C16-O17 -7°,0.75